**Bonds broken and formed (computed, isolated molecules, 298.15 K, bond dissociation enthalpies in kcal/mol, machine-learned potential, ±0.6 kcal/mol)**

CCc1cccc(OC)c1OC(C)=O + hydrogen sulfide, S -> methanethiol, CS + COc1cccc(C)c1OC(C)=O; broken C-C in CCc1cccc(OC)c1OC(C)=O 78.5, S-H in hydrogen sulfide, S 90.9; formed C-S in methanethiol, CS 74.4, C-H in COc1cccc(C)c1OC(C)=O 90.6; ΔH 169.4 - 165.0 = 4.4 kcal/mol

CN(C)c1c(CO)cccc1-c1ccccc1 + hydrogen chloride, Cl -> CN(CCl)c1c(CO)cccc1-c1ccccc1 + hydrogen, [H][H]; broken C-H in CN(C)c1c(CO)cccc1-c1ccccc1 89.6, Cl-H in hydrogen chloride, Cl 103.0; formed C-Cl in CN(CCl)c1c(CO)cccc1-c1ccccc1 78.3, H-H in hydrogen, [H][H] 104.1; ΔH 192.6 - 182.4 = 10.2 kcal/mol